## Computed isomers (isolated molecules, 298.15 K)

### C9H10N2O4 (±3 kJ/mol)

| isomer | ΔH relative to the lowest isomer listed (kJ/mol) |
| --- | --- |
| CC(=O)N/C=N\OC(=O)Cc1ccco1 | 0.0 |
| O=C(CN[N+](=O)[O-])OCc1ccccc1 | 146.8 |

### C7H8O3 (±0.8 kJ/mol)

| isomer | ΔH relative to the lowest isomer listed (kJ/mol) |
| --- | --- |
| C#C[C@@H]1COC(=O)[C@H]1OC | 0.0 |
| C#C[C@@H]1COC(=O)[C@@H]1OC | 4.1 |